**Reaction enthalpies from bond strengths (computed, isolated molecules, 298.15 K, bond dissociation enthalpies in kJ/mol, ±2 kJ/mol)**

COC(=O)C1CC(C(C)C)CCC1=O + F → CC(C)C1CCC(=O)C(F)C1 + COC=O
Broken: C-C in COC(=O)C1CC(C(C)C)CCC1=O 349.4, F-H in F 570.3
Formed: C-F in CC(C)C1CCC(=O)C(F)C1 430.9, C-H in COC=O 415.9
ΔH = 919.7 - 846.8 = 72.9 kJ/mol

OC1COC(C2CC2)C1 + [H][H] → C1CC1 + OC1CCOC1
Broken: C-C in OC1COC(C2CC2)C1 395.4, H-H in [H][H] 435.4
Formed: C-H in C1CC1 454.7, C-H in OC1CCOC1 390.7
ΔH = 830.8 - 845.4 = -14.6 kJ/mol